Reaction thermochemistry, computed (gas phase, 298.15 K, machine-learned potential, ±3 kJ/mol):

| reaction | type | ΔH (kJ/mol) |
| --- | --- | --- |
| Cc1ncc(Cl)cn1 + chlorine (ClCl) → ClCc1ncc(Cl)cn1 + hydrogen chloride (Cl) | chlorination of a saturated carbon | -104 |
| Cc1ncc(Cl)cn1 + chlorine (ClCl) → Cc1ncc(Cl)c(Cl)n1 + hydrogen chloride (Cl) | chlorination of the aromatic ring | -123 |
| Cc1ncc(Cl)cn1 + nitric acid (O[N+](=O)[O-]) → Cc1ncc(Cl)c([N+](=O)[O-])n1 + water (O) | nitration of the aromatic ring with nitric acid | -94 |